Calculated geometry (isolated molecules, Å, at the energy minimum):

21
C7H8F3NO2
H -0.851 -2.464 2.311
F 2.724 2.366 -1.557
C -1.611 -2.231 1.564
C 0.354 -1.067 -0.580
C -1.507 -0.788 1.149
H -0.464 -1.303 -1.265
H 0.043 1.812 1.088
H 0.569 -0.486 1.473
C -0.119 1.143 0.250
C -0.148 -0.326 0.664
F 1.183 3.394 -0.457
H -1.046 1.424 -0.250
H 0.906 -1.981 -0.381
C 1.241 -0.057 -1.285
N 1.022 1.172 -0.667
H -2.600 -2.430 1.962
O 1.975 -0.261 -2.215
O -2.451 -0.032 1.191
C 1.432 2.375 -1.280
H -1.426 -2.877 0.705
F 0.774 2.620 -2.419

Structure: CC(=O)[C@H]1CC(=O)N(C(F)(F)F)C1